## Conformers of O=C(Oc1cccc2cnnnc12)c1c[nH]nc1Cl (calculated, gas phase, atoms numbered as in the SMILES, hydrogens last, ±0.4 kJ/mol)

| conformer | shape | relative energy (kJ/mol) |
| --- | --- | --- |
| 1 | O1-C2-O3-C4 11°; C2-O3-C4-C5 -116°; O1-C2-C14-C15 -3° | 0.0 |
| 2 | O1-C2-O3-C4 -14°; C2-O3-C4-C5 113°; O1-C2-C14-C15 169° | 0.8 |
| 3 | O1-C2-O3-C4 9°; C2-O3-C4-C5 -46°; O1-C2-C14-C15 -167° | 1.3 |
| 4 | O1-C2-O3-C4 7°; C2-O3-C4-C5 -76°; O1-C2-C14-C15 -169° | 3.1 |